Deprotonation enthalpies, computed (gas phase, 298.15 K, ±0.5 kcal/mol)

CP(C)CC=NO

| ion formed | atom | deprotonation enthalpy (kcal/mol) |
| --- | --- | --- |
| CP(C)CC=N[O-] | O | 358.4 |

CC(=O)OC(=O)CC(=O)C(F)F

| ion formed | atom | deprotonation enthalpy (kcal/mol) |
| --- | --- | --- |
| CC(=O)OC(=O)[CH-]C(=O)C(F)F | C | 321.3 |
| [CH2-]C(=O)OC(=O)CC(=O)C(F)F | C | 342.7 |

CS(=O)(=O)C1CSCCCN1

| ion formed | atom | deprotonation enthalpy (kcal/mol) |
| --- | --- | --- |
| [CH2-]S(=O)(=O)C1CSCCCN1 | C | 361.5 |
| CS(=O)(=O)[C-]1CSCCCN1 | C | 364.3 |